Calculated reaction enthalpies from bond strengths (gas phase, 298.15 K, bond dissociation enthalpies in kJ/mol, ±2 kJ/mol):

N#CC1CCCCC1C(=O)O + CCl (chloromethane) -> COC(=O)C1CCCCC1C#N + Cl (hydrogen chloride)
Broken: O-H in N#CC1CCCCC1C(=O)O 460.2, C-Cl in CCl (chloromethane) 349.7
Formed: O-C in COC(=O)C1CCCCC1C#N 369.7, H-Cl in Cl (hydrogen chloride) 431.1
ΔH = 809.9 - 800.8 = 9.1 kJ/mol

COCC(O)CO + OO (hydrogen peroxide) -> COCO + OCC(O)O
Broken: C-C in COCC(O)CO 354.1, O-O in OO (hydrogen peroxide) 209.5
Formed: C-O in COCO 408.7, C-O in OCC(O)O 419.4
ΔH = 563.6 - 828.1 = -264.5 kJ/mol